Conformers (computed, gas phase, atoms numbered as in the SMILES, hydrogens last, ±0.1 kcal/mol)

C/C(=C/CNCCCc1nnc[nH]1)c1nnc[nH]1

conformer	shape	relative energy (kcal/mol)
1	C2-C3-C4-N5 67°; C3-C4-N5-C6 173°; C4-N5-C6-C7 -174°; N5-C6-C7-C8 -50°; C6-C7-C8-C9 79°; hydrogen bond N18-H···N5 1.78 Å	0.00
2	C2-C3-C4-N5 74°; C3-C4-N5-C6 158°; C4-N5-C6-C7 61°; N5-C6-C7-C8 52°; C6-C7-C8-C9 53°; hydrogen bond N18-H···N5 2.00 Å	0.32
3	C2-C3-C4-N5 117°; C3-C4-N5-C6 -79°; C4-N5-C6-C7 -70°; N5-C6-C7-C8 168°; C6-C7-C8-C9 -167°; hydrogen bond N13-H···N16 2.02 Å	0.81
4	C2-C3-C4-N5 -109°; C3-C4-N5-C6 69°; C4-N5-C6-C7 81°; N5-C6-C7-C8 -168°; C6-C7-C8-C9 167°; hydrogen bond N13-H···N16 2.03 Å	1.43
5	C2-C3-C4-N5 96°; C3-C4-N5-C6 55°; C4-N5-C6-C7 -179°; N5-C6-C7-C8 71°; C6-C7-C8-C9 -75°; hydrogen bond N5-H···N10 2.22 Å; hydrogen bond N18-H···N10 2.00 Å	2.23

C/C(=C\CNCCCc1nnc[nH]1)c1nnc[nH]1

conformer	shape	relative energy (kcal/mol)
1	C2-C3-C4-N5 102°; C3-C4-N5-C6 91°; C4-N5-C6-C7 -56°; N5-C6-C7-C8 -61°; C6-C7-C8-C9 168°; hydrogen bond N18-H···N10 1.92 Å	0.00
2	C2-C3-C4-N5 67°; C3-C4-N5-C6 91°; C4-N5-C6-C7 -68°; N5-C6-C7-C8 -61°; C6-C7-C8-C9 -179°; hydrogen bond N13-H···N15 1.94 Å	1.40
3	C2-C3-C4-N5 121°; C3-C4-N5-C6 82°; C4-N5-C6-C7 -146°; N5-C6-C7-C8 70°; C6-C7-C8-C9 71°; hydrogen bond N13-H···N15 1.95 Å	1.51
4	C2-C3-C4-N5 -145°; C3-C4-N5-C6 62°; C4-N5-C6-C7 -167°; N5-C6-C7-C8 153°; C6-C7-C8-C9 -76°; hydrogen bond N18-H···N10 2.09 Å	2.51
5	C2-C3-C4-N5 113°; C3-C4-N5-C6 -67°; C4-N5-C6-C7 99°; N5-C6-C7-C8 180°; C6-C7-C8-C9 65°; hydrogen bond N18-H···N10 1.99 Å	3.02

C/C(=C/F)C1(NC(=O)CN[C@@H](C#N)c2ncon2)CC1

conformer	shape	relative energy (kcal/mol)
1	C1-C2-C5-N6 -77°; C2-C5-N6-C7 87°; C5-N6-C7-O8 1°; N6-C7-C9-N10 22°; C7-C9-N10-C11 -165°	0.00
2	C1-C2-C5-N6 58°; C2-C5-N6-C7 70°; C5-N6-C7-O8 -175°; N6-C7-C9-N10 168°; C7-C9-N10-C11 140°; hydrogen bond N10-H···O8 2.05 Å	0.39
3	C1-C2-C5-N6 -115°; C2-C5-N6-C7 70°; C5-N6-C7-O8 8°; N6-C7-C9-N10 -155°; C7-C9-N10-C11 60°	0.84
4	C1-C2-C5-N6 -138°; C2-C5-N6-C7 68°; C5-N6-C7-O8 -162°; N6-C7-C9-N10 -171°; C7-C9-N10-C11 103°; hydrogen bond N10-H···O8 2.11 Å	1.13
5	C1-C2-C5-N6 63°; C2-C5-N6-C7 72°; C5-N6-C7-O8 -175°; N6-C7-C9-N10 161°; C7-C9-N10-C11 153°	1.14

C/C(=C\F)C1(NC(=O)CN[C@@H](C#N)c2ncon2)CC1

conformer	shape	relative energy (kcal/mol)
1	C1-C2-C5-N6 72°; C2-C5-N6-C7 74°; C5-N6-C7-O8 7°; N6-C7-C9-N10 162°; C7-C9-N10-C11 -86°	0.00
2	C1-C2-C5-N6 -72°; C2-C5-N6-C7 -78°; C5-N6-C7-O8 -5°; N6-C7-C9-N10 -155°; C7-C9-N10-C11 -162°	3.22
3	C1-C2-C5-N6 -67°; C2-C5-N6-C7 95°; C5-N6-C7-O8 175°; N6-C7-C9-N10 156°; C7-C9-N10-C11 -80°	3.56
4	C1-C2-C5-N6 58°; C2-C5-N6-C7 78°; C5-N6-C7-O8 179°; N6-C7-C9-N10 161°; C7-C9-N10-C11 -94°; hydrogen bond N10-H···O8 2.19 Å	3.74
5	C1-C2-C5-N6 72°; C2-C5-N6-C7 82°; C5-N6-C7-O8 0°; N6-C7-C9-N10 24°; C7-C9-N10-C11 -148°	4.16